# Bond dissociation enthalpy by substituent (calculated, isolated molecules, 298.15 K, machine-learned potential, ±2 kJ/mol)

substituent	molecule	product	bond dissociation enthalpy (kJ/mol)
4-aminophenyl	C=NOC(=O)Cc1ccc(N)cc1	C=[N] + Nc1ccc(CC([O])=O)cc1	203
2-furyl	C=NOC(=O)Cc1ccco1	C=[N] + [O]C(=O)Cc1ccco1	205
isopropyl	C=NOC(=O)CC(C)C	C=[N] + CC(C)CC([O])=O	206
mercapto	C=NOC(=O)CS	C=[N] + [O]C(=O)CS	207
4-pyridyl	C=NOC(=O)Cc1ccncc1	C=[N] + [O]C(=O)Cc1ccncc1	209
methylsulfinyl	C=NOC(=O)CS(C)=O	C=[N] + CS(=O)CC([O])=O	214
carbamoyl	C=NOC(=O)CC(N)=O	C=[N] + NC(=O)CC([O])=O	217
acetamido	C=NOC(=O)CNC(C)=O	C=[N] + CC(=O)NCC([O])=O	217

substituent	molecule	product	bond dissociation enthalpy (kJ/mol)
methoxycarbonyl	COC(=O)c1cc2cccc(CO)c2[nH]1	COC(=O)c1cc2cc[c]c(CO)c2[nH]1 + [H]	473
tert-butyl	CC(C)(C)c1cc2cccc(CO)c2[nH]1	CC(C)(C)c1cc2cc[c]c(CO)c2[nH]1 + [H]	473
carbamoyl	NC(=O)c1cc2cccc(CO)c2[nH]1	NC(=O)c1cc2cc[c]c(CO)c2[nH]1 + [H]	473
ethynyl	C#Cc1cc2cccc(CO)c2[nH]1	C#Cc1cc2cc[c]c(CO)c2[nH]1 + [H]	473
dimethylamino	CN(C)c1cc2cccc(CO)c2[nH]1	CN(C)c1cc2cc[c]c(CO)c2[nH]1 + [H]	473
trifluoromethyl	OCc1cccc2cc(C(F)(F)F)[nH]c12	OCc1[c]ccc2cc(C(F)(F)F)[nH]c12 + [H]	473
chloro	OCc1cccc2cc(Cl)[nH]c12	OCc1[c]ccc2cc(Cl)[nH]c12 + [H]	474
fluoro	OCc1cccc2cc(F)[nH]c12	OCc1[c]ccc2cc(F)[nH]c12 + [H]	474

substituent	molecule	product	bond dissociation enthalpy (kJ/mol)
H	CSCC(C)=O	[CH2]SC + C[C]=O	319
methyl	CCC(=O)CSC	CC[C]=O + [CH2]SC	320
cyclopropyl	CSCC(=O)CC1CC1	[CH2]SC + O=[C]CC1CC1	321
dimethoxyphosphoryloxy	COP(=O)(OC)OCC(=O)CSC	COP(=O)(OC)OC[C]=O + [CH2]SC	323
methylthio	CSCC(=O)CSC	[CH2]SC + CSC[C]=O	326
carbamoyl	CSCC(=O)CC(N)=O	[CH2]SC + NC(=O)C[C]=O	326
hydroxy	CSCC(=O)CO	[CH2]SC + O=[C]CO	330
phosphono	CSCC(=O)CP(=O)(O)O	[CH2]SC + O=[C]CP(=O)(O)O	337